Bond strengths (computed, gas phase, 298.15 K, machine-learned potential, ±0.4 kcal/mol)

C=C(C)CC#N

| bond | radicals formed | bond dissociation enthalpy (kcal/mol) |
| --- | --- | --- |
| C-H | [CH]=C(C)CC#N + hydrogen atom, [H] | 112.8 |
| C-C | [CH2]C(=C)C + [C]#N | 107.6 |
| C-C | C=[C]CC#N + methyl radical, [CH3] | 101.8 |
| C-C | C=[C]C + [CH2]C#N | 91.9 |
| C-H | [CH2]C(=C)CC#N + hydrogen atom, [H] | 89.4 |
| C-H | C=C(C)[CH]C#N + hydrogen atom, [H] | 82.0 |

C=C(C)CC(C)=O

| bond | radicals formed | bond dissociation enthalpy (kcal/mol) |
| --- | --- | --- |
| C-H | [CH]=C(C)CC(C)=O + hydrogen atom, [H] | 112.0 |
| C-C | C=[C]CC(C)=O + methyl radical, [CH3] | 100.0 |
| C-H | [CH2]C(=O)CC(=C)C + hydrogen atom, [H] | 96.1 |
| C-C | C=[C]C + [CH2]C(C)=O | 92.6 |
| C-H | [CH2]C(=C)CC(C)=O + hydrogen atom, [H] | 88.7 |
| C-C | C=C(C)C[C]=O + methyl radical, [CH3] | 84.2 |
| C-H | C=C(C)[CH]C(C)=O + hydrogen atom, [H] | 83.9 |
| C-C | [CH2]C(=C)C + acetyl radical, C[C]=O | 70.1 |

C=C(C)CCl

| bond | radicals formed | bond dissociation enthalpy (kcal/mol) |
| --- | --- | --- |
| C-H | [CH]=C(C)CCl + hydrogen atom, [H] | 112.4 |
| C-C | C=[C]CCl + methyl radical, [CH3] | 99.8 |
| C-C | C=[C]C + [CH2]Cl | 97.1 |
| C-H | [CH2]C(=C)CCl + hydrogen atom, [H] | 89.7 |
| C-H | C=C(C)[CH]Cl + hydrogen atom, [H] | 85.4 |
| C-Cl | [CH2]C(=C)C + chlorine atom, [Cl] | 71.3 |

C=C(C)COC

| bond | radicals formed | bond dissociation enthalpy (kcal/mol) |
| --- | --- | --- |
| C-H | [CH]=C(C)COC + hydrogen atom, [H] | 111.8 |
| C-C | C=[C]COC + methyl radical, [CH3] | 101.0 |
| C-H | [CH2]OCC(=C)C + hydrogen atom, [H] | 96.1 |
| C-C | C=[C]C + [CH2]OC | 95.1 |
| C-H | [CH2]C(=C)COC + hydrogen atom, [H] | 89.1 |
| C-O | C=C(C)C[O] + methyl radical, [CH3] | 83.8 |
| C-H | C=C(C)[CH]OC + hydrogen atom, [H] | 82.5 |
| C-O | [CH2]C(=C)C + methoxy radical, C[O] | 72.2 |

C=C(C)F

| bond | radicals formed | bond dissociation enthalpy (kcal/mol) |
| --- | --- | --- |
| C-F | C=[C]C + fluorine atom, [F] | 124.8 |
| C-H | [CH]=C(C)F + hydrogen atom, [H] | 115.3 |
| C-C | C=[C]F + methyl radical, [CH3] | 106.5 |
| C-H | [CH2]C(=C)F + hydrogen atom, [H] | 89.4 |

C=C(C)N

| bond | radicals formed | bond dissociation enthalpy (kcal/mol) |
| --- | --- | --- |
| C-H | [CH]=C(C)N + hydrogen atom, [H] | 113.5 |
| C-N | C=[C]C + amino radical, [NH2] | 101.0 |
| C-C | C=[C]N + methyl radical, [CH3] | 99.5 |
| C-H | [CH2]C(=C)N + hydrogen atom, [H] | 89.7 |
| N-H | C=C(C)[NH] + hydrogen atom, [H] | 89.5 |

C=C(C)N(C)C

| bond | radicals formed | bond dissociation enthalpy (kcal/mol) |
| --- | --- | --- |
| C-H | [CH]=C(C)N(C)C + hydrogen atom, [H] | 112.6 |
| C-C | C=[C]N(C)C + methyl radical, [CH3] | 97.1 |
| C-H | [CH2]N(C)C(=C)C + hydrogen atom, [H] | 92.2 |
| C-N | C=[C]C + C[N]C | 92.2 |
| C-H | [CH2]C(=C)N(C)C + hydrogen atom, [H] | 91.0 |
| C-N | C=C(C)[N]C + methyl radical, [CH3] | 69.0 |

C=C(C)NC(C)=O

| bond | radicals formed | bond dissociation enthalpy (kcal/mol) |
| --- | --- | --- |
| C-H | [CH]=C(C)NC(C)=O + hydrogen atom, [H] | 112.9 |
| C-N | C=[C]C + CC([NH])=O | 106.3 |
| C-C | C=[C]NC(C)=O + methyl radical, [CH3] | 99.1 |
| C-H | [CH2]C(=O)NC(=C)C + hydrogen atom, [H] | 97.8 |
| N-H | C=C(C)[N]C(C)=O + hydrogen atom, [H] | 94.1 |
| C-H | [CH2]C(=C)NC(C)=O + hydrogen atom, [H] | 89.6 |
| C-C | C=C(C)N[C]=O + methyl radical, [CH3] | 86.7 |
| C-N | C=C(C)[NH] + acetyl radical, C[C]=O | 81.2 |